**Conformers, computed (isolated molecules, atoms numbered as in the SMILES, hydrogens last, ±0.4 kJ/mol)**

**CCC/C(CN)=N/O**

conformer: shape | ΔE (kJ/mol)
1: C1-C2-C3-C4 177°; C2-C3-C4-C5 -64°; C3-C4-C5-N6 108°; C4-C5-N6-H18 -58°; C4-N7-O8-H20 -178° | 0.00
2: C1-C2-C3-C4 65°; C2-C3-C4-C5 69°; C3-C4-C5-N6 109°; C4-C5-N6-H18 58°; C4-N7-O8-H20 -178° | 1.04
3: C1-C2-C3-C4 179°; C2-C3-C4-C5 -177°; C3-C4-C5-N6 107°; C4-C5-N6-H18 -59°; C4-N7-O8-H20 -178° | 1.88
4: C1-C2-C3-C4 179°; C2-C3-C4-C5 -176°; C3-C4-C5-N6 102°; C4-C5-N6-H18 -176°; C4-N7-O8-H20 -179° | 2.77
5: C1-C2-C3-C4 71°; C2-C3-C4-C5 -170°; C3-C4-C5-N6 107°; C4-C5-N6-H18 59°; C4-N7-O8-H20 -178° | 3.41

**CCC/C(CN)=N\O**

1: C1-C2-C3-C4 -180°; C2-C3-C4-C5 97°; C3-C4-C5-N6 -176°; C4-C5-N6-H18 -57°; C4-N7-O8-H20 -179° | 0.00
2: C1-C2-C3-C4 -179°; C2-C3-C4-C5 96°; C3-C4-C5-N6 65°; C4-C5-N6-H18 71°; C4-N7-O8-H20 -179° | 0.50
3: C1-C2-C3-C4 59°; C2-C3-C4-C5 -106°; C3-C4-C5-N6 177°; C4-C5-N6-H18 -60°; C4-N7-O8-H20 178° | 1.35
4: C1-C2-C3-C4 65°; C2-C3-C4-C5 80°; C3-C4-C5-N6 65°; C4-C5-N6-H18 71°; C4-N7-O8-H20 -179° | 2.01

**CCC/C([SiH3])=N/O**

1: C1-C2-C3-C4 -177°; C2-C3-C4-Si5 70°; C4-N6-O7-H18 180° | 0.00
2: C1-C2-C3-C4 67°; C2-C3-C4-Si5 67°; C4-N6-O7-H18 180° | 0.13

**CN(C)/C(CC1CCC1)=N/O**

1: C1-N2-C4-C5 42°; N2-C4-C5-C6 -96°; C4-C5-C6-C7 -177°; C4-N10-O11-H27 176° | 0.00
2: C1-N2-C4-C5 177°; N2-C4-C5-C6 111°; C4-C5-C6-C7 -79°; C4-N10-O11-H27 -177° | 0.01
3: C1-N2-C4-C5 41°; N2-C4-C5-C6 64°; C4-C5-C6-C7 166°; C4-N10-O11-H27 -179° | 0.70
4: C1-N2-C4-C5 176°; N2-C4-C5-C6 -86°; C4-C5-C6-C7 175°; C4-N10-O11-H27 179° | 1.38
5: C1-N2-C4-C5 35°; N2-C4-C5-C6 80°; C4-C5-C6-C7 50°; C4-N10-O11-H27 -179° | 1.44